Conformers, computed (gas phase, atoms numbered as in the SMILES, hydrogens last, from a machine-learned potential, ±0.004 eV)

Cc1ccc(P(C)C)cc1/C=C\[C@@H]1CNC[C@@H](N)[C@@H]1/C=N\O:

conformer  shape                                                                                                                                                                     relative energy (eV)
1          C4-C5-P6-C7 174°; C9-C10-C11-C12 55°; C11-C12-C13-C14 -135°; C16-C17-N18-H44 -59°; C17-C19-C20-N21 166°; C12 on C13 axial; N18 on C17 equatorial; C20 on C19 equatorial   0.000
2          C4-C5-P6-C7 74°; C9-C10-C11-C12 55°; C11-C12-C13-C14 -136°; C16-C17-N18-H44 -174°; C17-C19-C20-N21 163°; C12 on C13 axial; N18 on C17 equatorial; C20 on C19 equatorial   0.023
3          C4-C5-P6-C7 38°; C9-C10-C11-C12 56°; C11-C12-C13-C14 -136°; C16-C17-N18-H44 -175°; C17-C19-C20-N21 164°; C12 on C13 axial; N18 on C17 equatorial; C20 on C19 equatorial   0.037
4          C4-C5-P6-C7 -167°; C9-C10-C11-C12 45°; C11-C12-C13-C14 -153°; C16-C17-N18-H44 -69°; C17-C19-C20-N21 154°; C12 on C13 axial; N18 on C17 equatorial; C20 on C19 equatorial  0.077
5          C4-C5-P6-C7 -76°; C9-C10-C11-C12 97°; C11-C12-C13-C14 -25°; C16-C17-N18-H44 68°; C17-C19-C20-N21 154°; C12 on C13 axial; N18 on C17 equatorial; C20 on C19 equatorial     0.263

C=CO[C@@H](/C=C/B(O)O)c1ccc(C)cc1:

conformer  shape                                                                                     relative energy (eV)
1          C1-C2-O3-C4 3°; C2-O3-C4-C5 165°; O3-C4-C5-C6 -129°; C5-C6-B7-O8 0°; C6-B7-O8-H23 0°      0.000
2          C1-C2-O3-C4 4°; C2-O3-C4-C5 165°; O3-C4-C5-C6 -129°; C5-C6-B7-O8 -1°; C6-B7-O8-H23 -180°  0.004
3          C1-C2-O3-C4 172°; C2-O3-C4-C5 172°; O3-C4-C5-C6 4°; C5-C6-B7-O8 -177°; C6-B7-O8-H23 0°    0.028